Calculated isomers (isolated molecules, 298.15 K)

**C11H22O3S (±0.2 kcal/mol)**

| isomer | ΔH relative to the lowest isomer listed (kcal/mol) |
| --- | --- |
| CCO[C@@]1(OC(C)C)CCC[C@H](OC)S1 | 0.0 |
| CCO[C@@]1(OC(C)C)CCC[C@@H](OC)S1 | 2.7 |

**C10H18N2 (±0.2 kcal/mol)**

| isomer | ΔH relative to the lowest isomer listed (kcal/mol) |
| --- | --- |
| C1CC[C@@]23NCC[C@@H]2NC[C@H]3C1 | 0.0 |
| C1CC[C@@]23NCC[C@@H]2NC[C@@H]3C1 | 0.6 |
| C1CC[C@@]23NCC[C@H]2NC[C@H]3C1 | 13.3 |
| C1CC[C@@]23NCC[C@H]2NC[C@@H]3C1 | 37.2 |

**C8H16 (±0.4 kcal/mol)**

| isomer | ΔH relative to the lowest isomer listed (kcal/mol) |
| --- | --- |
| C[C@H]1CC[C@H](C)CC1 | 0.0 |
| CCC/C=C/CCC | 21.3 |
| CC[C@@H]1CC[C@H]1CC | 24.4 |
| CCC[C@@H](C)C1CC1 | 28.1 |

**C14H16Br2N2OS (±0.3 kcal/mol)**

| isomer | ΔH relative to the lowest isomer listed (kcal/mol) |
| --- | --- |
| C=C/C(=N\O)[C@@]1(/C(C)=C/c2cccs2)CNC(Br)(Br)C1 | 0.0 |
| C=C/C(=N\O)[C@@]1(/C(C)=C\c2cccs2)CNC(Br)(Br)C1 | 2.4 |
| C=C/C(=N/O)[C@@]1(/C(C)=C/c2cccs2)CNC(Br)(Br)C1 | 3.6 |
| C=C/C(=N/O)[C@@]1(/C(C)=C\c2cccs2)CNC(Br)(Br)C1 | 4.8 |

**C19H33N3O (±1 kcal/mol)**

| isomer | ΔH relative to the lowest isomer listed (kcal/mol) |
| --- | --- |
| O=C(N[C@@H]1CC[C@@H]2CCN[C@@H]2C1)N[C@H]1CC[C@@H]2CCCC[C@@H]2C1 | 0.0 |
| O=C(N[C@@H]1CN[C@@H]2CCCN[C@H]21)[C@@H]1CCC[C@H]2CCCC[C@H]2C1 | 17.0 |
| OCC[C@@H]1CC[C@@H](/C=C/[C@]23CCCN[C@H]2NCC3)[C@@H]2CCN[C@H]12 | 48.6 |

**C6H6O3S (±0.5 kcal/mol)**

| isomer | ΔH relative to the lowest isomer listed (kcal/mol) |
| --- | --- |
| C#CCSC(=O)CC(=O)O | 0.0 |
| C#CCC(=O)OC(=O)CS | 6.6 |
| O=C(Cc1cccs1)OO | 24.6 |

**C6H12N2OS (±0.2 kcal/mol)**

| isomer | ΔH relative to the lowest isomer listed (kcal/mol) |
| --- | --- |
| C[C@@H]1N[C@H](/C=N/O)CCS1 | 0.0 |
| C[C@@H]1N[C@H](/C=N\O)CCS1 | 0.6 |
| C[C@@H]1N[C@@H](/C=N/O)CCS1 | 0.9 |
| C[C@@H]1N[C@@H](/C=N\O)CCS1 | 2.1 |

**C11H13ClO (±0.2 kcal/mol)**

| isomer | ΔH relative to the lowest isomer listed (kcal/mol) |
| --- | --- |
| Cc1ccc(CO/C=C/CCl)cc1 | 0.0 |
| Cc1ccc(CO/C=C\CCl)cc1 | 0.4 |